# Effects of one substituent (computed, gas phase, 298.15 K, ±2 kJ/mol)

## Bond dissociation enthalpy

| substituent | molecule | product | bond dissociation enthalpy (kJ/mol) |
| --- | --- | --- | --- |
| silyl | C=CCC(N)[SiH3] | [CH2]C=C + N[CH][SiH3] | 257.9 |
| benzyl | C=CCC(N)Cc1ccccc1 | [CH2]C=C + N[CH]Cc1ccccc1 | 290.9 |
| methyl | C=CCC(C)N | [CH2]C=C + C[CH]N | 286.7 |
| carboxymethyl | C=CCC(N)CC(=O)O | [CH2]C=C + N[CH]CC(=O)O | 290.0 |
| nitro | C=CCC(N)[N+](=O)[O-] | [CH2]C=C + N[CH][N+](=O)[O-] | 262.3 |

## Oxime formation with NO

| substituent | molecule | product | reaction enthalpy (kJ/mol) |
| --- | --- | --- | --- |
| methylsulfonyl | CS(=O)(=O)CC(=O)CCc1ccccc1 | CS(=O)(=O)CC(CCc1ccccc1)=NO + O | -41.6 |
| mercapto | O=C(CS)CCc1ccccc1 | ON=C(CS)CCc1ccccc1 + O | -47.8 |
| methoxy | COCC(=O)CCc1ccccc1 | COCC(CCc1ccccc1)=NO + O | -48.4 |
| acetoxy | CC(=O)OCC(=O)CCc1ccccc1 | CC(=O)OCC(CCc1ccccc1)=NO + O | -45.0 |
| ethyl | CCCC(=O)CCc1ccccc1 | CCCC(CCc1ccccc1)=NO + O | -42.9 |

## Proton affinity

| substituent | molecule | product | proton affinity (kJ/mol) |
| --- | --- | --- | --- |
| methylthio | CSC(=O)C(=O)C(C)=O | CSC(=[OH+])C(=O)C(C)=O | 841.0 |
| benzyl | CC(=O)C(=O)C(=O)Cc1ccccc1 | CC(=O)C(=O)C(=[OH+])Cc1ccccc1 | 835.7 |
| H | CC(=O)C(=O)C=O | CC(=O)C(=O)C=[OH+] | 741.4 |
| hydroxy | CC(=O)C(=O)C(=O)O | CC(=O)C(=O)C(O)=[OH+] | 795.7 |
| methoxycarbonyl | COC(=O)C(=O)C(=O)C(C)=O | COC(=O)C(=[OH+])C(=O)C(C)=O | 771.9 |